Geometry, calculated (isolated molecules, Å, at the energy minimum)

16
C5H9NO
C -0.5382 -0.4113 0.0541
H -0.8014 2.3993 0.1027
H 1.8094 -1.1210 -0.7637
H 0.7204 -3.0732 -1.5013
H -1.1520 -0.8299 1.9807
H 0.7233 2.0705 0.5259
O 1.0933 -2.4875 -2.1633
C -0.6531 1.3370 1.8275
C 1.1221 -1.1800 -1.6104
H 0.0250 1.3100 2.6822
C -0.8008 -0.0706 1.2892
N -0.1777 2.3433 0.8976
C -0.2437 -0.7209 -1.1845
H -1.0108 -0.6838 -1.9500
H 1.5031 -0.5417 -2.4059
H -1.6190 1.6598 2.2193
SMILES: NCC=C=CCO

22
C10H10FN
H -0.1786 -1.5309 -0.1194
F 1.3583 -1.6182 -4.3314
H -2.2132 1.8781 1.8354
H 2.1131 1.7958 -1.5261
C 1.8088 0.2177 -2.9396
C -0.5053 -0.0813 2.6712
H -2.5849 0.5497 0.9955
H -2.1105 0.6282 3.8768
H 2.3605 0.6857 -3.7408
C 1.6634 0.8269 -1.6978
H 1.2979 1.8586 0.7187
H 0.0717 -2.6306 -2.3408
C 0.9483 0.2108 -0.6702
C 0.3747 -1.0420 -0.9101
N -2.6661 0.9761 1.9100
C 0.1686 0.4084 1.6646
C -1.9829 0.1629 2.8977
H -2.4851 -0.8044 2.9567
C 0.8150 0.8912 0.6275
C 1.2267 -1.0190 -3.1363
C 0.5093 -1.6638 -2.1419
H 0.0104 -0.6998 3.4004
SMILES: NCC=C=Cc1ccc(F)cc1

24
C10H12N2
N 0.5313 -2.5172 2.7803
H -1.0323 -1.6564 3.8353
C 0.5480 0.6420 -0.4320
C 0.5786 1.0700 -2.8204
C 0.0263 -1.4682 3.6466
C 0.1775 -0.0467 3.1457
C -0.8281 0.4127 -0.5246
C 0.7332 0.2674 2.0050
C 1.2760 0.5466 0.8407
H 0.0719 -2.4666 1.8794
C -0.7938 0.8402 -2.9044
H -0.9013 0.8749 -4.9307
H 2.3008 1.1521 -1.5565
H -0.2048 0.7439 3.7856
H 0.5236 -1.5508 4.6148
H 1.1326 1.3331 -3.7124
H -2.3288 0.4747 -4.1809
H -1.3834 0.1586 0.3690
C -1.4894 0.5100 -1.7365
H 1.5137 -2.3598 2.5940
H 2.3446 0.7331 0.8007
N -1.4740 1.0012 -4.1130
H -2.5568 0.3352 -1.7847
C 1.2346 0.9699 -1.6009
SMILES: NCC=C=Cc1ccc(N)cc1

19
C9H8BrN
C 0.5079 -2.1051 -0.5063
C -0.4920 2.8098 0.7406
H -1.8826 -0.8403 1.5369
H 0.7349 4.5091 1.0076
C -1.0397 -0.8526 0.8579
H 0.3572 -4.0783 -0.9577
C -0.4434 0.3524 0.4850
H 1.9580 -0.9168 -1.5575
C -0.9701 1.6142 1.0087
H 1.5256 -3.2676 -1.8219
C 1.1131 -0.8998 -0.8813
N 1.0196 -3.3212 -0.9541
C -0.5747 -2.0661 0.3725
H -1.8255 1.5475 1.6733
H 1.1185 1.2290 -0.7000
H -1.0496 -2.9892 0.6782
C -0.0294 3.9879 0.4535
C 0.6431 0.3061 -0.3947
Br -0.6708 4.9809 -1.0406
SMILES: Nc1ccc(C=C=CBr)cc1

22
C10H8F3N
F -4.5682 0.6956 2.7470
H 1.7420 2.0232 -1.2642
C 1.5656 0.9811 -1.0315
C -3.2281 0.3605 0.8586
C 2.5806 0.0438 -1.2565
C -3.3988 1.0311 2.1836
C -1.1935 -1.1997 0.3384
C 2.3324 -1.2959 -0.9574
H 0.9303 -2.7273 -0.2134
H -0.4254 1.3281 -0.3439
F -3.4102 2.3660 2.0475
C 0.3441 0.5874 -0.5169
H 4.0308 1.4006 -1.6749
C -2.2177 -0.4246 0.5984
N 3.7893 0.4361 -1.8270
H -1.2990 -2.2581 0.5505
H -4.0019 0.5745 0.1323
F -2.4341 0.7252 3.0468
H 4.5640 -0.1754 -1.6312
C 1.1036 -1.6838 -0.4426
C 0.0904 -0.7536 -0.2128
H 3.1038 -2.0348 -1.1307
SMILES: Nc1ccc(C=C=CC(F)(F)F)cc1

25
C11H11NO2
C -0.3361 2.8246 -0.3403
H 0.1005 0.0490 1.0537
H -0.9235 -5.2183 0.9075
H -0.9568 3.3792 0.3542
O 1.5940 3.1734 1.6799
N -0.2741 -4.4952 1.1686
C 1.0158 3.3913 -0.6597
C 1.8944 3.4911 0.5607
C -1.4091 -1.9271 -1.2331
C -0.5334 -3.2537 0.5839
H -0.1481 -4.4624 2.1664
C -0.9451 -0.7515 -0.6442
H -1.5757 -4.0622 -1.1097
C -0.7725 1.6988 -0.8401
C -0.2666 -0.8501 0.5750
O 3.1044 3.9997 0.2463
C -1.2089 -3.1628 -0.6321
C -1.1781 0.5397 -1.3055
H 0.4707 -2.1342 2.1190
H 1.5323 2.7804 -1.3991
H 0.9370 4.3950 -1.0829
H -1.9370 -1.8762 -2.1767
C -0.0617 -2.0782 1.1781
H -1.7293 0.5188 -2.2397
H 3.6067 4.0311 1.0700
SMILES: Nc1ccc(C=C=CCC(=O)O)cc1